Enthalpies of homolysis of CP(C)CC(=O)CO (calculated, isolated molecules, 298.15 K, ±0.02 eV)

bond: radicals formed | enthalpy of homolysis (eV)
C-P: C[P]C + [CH2]C(=O)CO | 2.985
C-P: methyl radical, [CH3] + C[P]CC(=O)CO | 3.215
C-H: CP(C)CC(=O)[CH]O + hydrogen atom, [H] | 3.510
C-C: CP(C)C[C]=O + [CH2]O | 3.577
C-C: [CH2]P(C)C + O=[C]CO | 3.603
C-H: CP(C)[CH]C(=O)CO + hydrogen atom, [H] | 3.838
C-O: [CH2]C(=O)CP(C)C + hydroxyl radical, [OH] | 3.924
C-H: [CH2]P(C)CC(=O)CO + hydrogen atom, [H] | 4.268
O-H: CP(C)CC(=O)C[O] + hydrogen atom, [H] | 4.655